Computed enthalpies of homolysis of CC(C)CNC(=O)C[N+](=O)[O-] (gas phase, 298.15 K, from a machine-learned potential, ±0.5 kcal/mol)

bond: radicals formed; enthalpy of homolysis (kcal/mol)
N-H: CC(C)C[N]C(=O)C[N+](=O)[O-] + [H]; 109.6
C-H: [CH2]C(C)CNC(=O)C[N+](=O)[O-] + [H]; 102.1
C-N: CC(C)C[NH] + O=[C]C[N+](=O)[O-]; 100.7
C-N: [CH2]C(C)C + [NH]C(=O)C[N+](=O)[O-]; 100.4
C-H: C[C](C)CNC(=O)C[N+](=O)[O-] + [H]; 98.0
C-H: CC(C)CNC(=O)[CH][N+](=O)[O-] + [H]; 95.9
C-H: CC(C)[CH]NC(=O)C[N+](=O)[O-] + [H]; 94.1
C-C: [CH3] + C[CH]CNC(=O)C[N+](=O)[O-]; 89.7
C-C: CC(C)CN[C]=O + [CH2][N+](=O)[O-]; 86.0
C-C: C[CH]C + [CH2]NC(=O)C[N+](=O)[O-]; 82.9
C-N: [CH2]C(=O)NCC(C)C + O=[N+][O-]; 55.8